Calculated conformers (isolated molecules, atoms numbered as in the SMILES, hydrogens last, from a machine-learned potential, ±0.4 kJ/mol)

**COC(=O)CNC(=O)OCO**

conformer	shape	relative energy (kJ/mol)
1	C1-O2-C3-O4 0°; O2-C3-C5-N6 -178°; C3-C5-N6-C7 -180°; C5-N6-C7-O8 -2°; N6-C7-O9-C10 177°; hydrogen bond O11-H···O8 2.17 Å	0.00
2	C1-O2-C3-O4 0°; O2-C3-C5-N6 -180°; C3-C5-N6-C7 -178°; C5-N6-C7-O8 179°; N6-C7-O9-C10 -178°; hydrogen bond O11-H···O8 2.16 Å	5.18
3	C1-O2-C3-O4 -2°; O2-C3-C5-N6 -3°; C3-C5-N6-C7 -73°; C5-N6-C7-O8 -15°; N6-C7-O9-C10 176°; hydrogen bond O11-H···O8 2.18 Å	6.46
4	C1-O2-C3-O4 -2°; O2-C3-C5-N6 -5°; C3-C5-N6-C7 -74°; C5-N6-C7-O8 -12°; N6-C7-O9-C10 179°; hydrogen bond O11-H···O8 2.19 Å	6.97
5	C1-O2-C3-O4 0°; O2-C3-C5-N6 -175°; C3-C5-N6-C7 66°; C5-N6-C7-O8 -165°; N6-C7-O9-C10 -178°; hydrogen bond O11-H···O8 2.17 Å	7.87

**COC(=O)CNC(=O)OCOC(C)=O**

conformer	shape	relative energy (kJ/mol)
1	C1-O2-C3-O4 0°; O2-C3-C5-N6 180°; C3-C5-N6-C7 -169°; C5-N6-C7-O8 -5°; N6-C7-O9-C10 175°	0.00
2	C1-O2-C3-O4 0°; O2-C3-C5-N6 179°; C3-C5-N6-C7 -173°; C5-N6-C7-O8 -3°; N6-C7-O9-C10 176°	3.69
3	C1-O2-C3-O4 -2°; O2-C3-C5-N6 -5°; C3-C5-N6-C7 -74°; C5-N6-C7-O8 -15°; N6-C7-O9-C10 -177°	6.26
4	C1-O2-C3-O4 0°; O2-C3-C5-N6 -179°; C3-C5-N6-C7 178°; C5-N6-C7-O8 0°; N6-C7-O9-C10 -177°	6.30
5	C1-O2-C3-O4 0°; O2-C3-C5-N6 173°; C3-C5-N6-C7 -91°; C5-N6-C7-O8 -15°; N6-C7-O9-C10 180°	9.51

**COC(=O)CNC(=O)OCS(C)(=O)=O**

conformer	shape	relative energy (kJ/mol)
1	C1-O2-C3-O4 -4°; O2-C3-C5-N6 -161°; C3-C5-N6-C7 57°; C5-N6-C7-O8 -161°; N6-C7-O9-C10 -176°	0.00
2	C1-O2-C3-O4 0°; O2-C3-C5-N6 -179°; C3-C5-N6-C7 178°; C5-N6-C7-O8 -1°; N6-C7-O9-C10 180°	7.72
3	C1-O2-C3-O4 0°; O2-C3-C5-N6 -179°; C3-C5-N6-C7 -176°; C5-N6-C7-O8 -1°; N6-C7-O9-C10 -179°	7.82
4	C1-O2-C3-O4 0°; O2-C3-C5-N6 -2°; C3-C5-N6-C7 73°; C5-N6-C7-O8 18°; N6-C7-O9-C10 177°	10.81
5	C1-O2-C3-O4 0°; O2-C3-C5-N6 -180°; C3-C5-N6-C7 -176°; C5-N6-C7-O8 177°; N6-C7-O9-C10 178°	11.12

**COC(=O)CNC(=O)OCc1ccccc1**

conformer	shape	relative energy (kJ/mol)
1	C1-O2-C3-O4 0°; O2-C3-C5-N6 -179°; C3-C5-N6-C7 -180°; C5-N6-C7-O8 1°; N6-C7-O9-C10 -176°	0.00
2	C1-O2-C3-O4 -3°; O2-C3-C5-N6 -21°; C3-C5-N6-C7 -55°; C5-N6-C7-O8 162°; N6-C7-O9-C10 174°	2.05
3	C1-O2-C3-O4 0°; O2-C3-C5-N6 175°; C3-C5-N6-C7 -82°; C5-N6-C7-O8 -17°; N6-C7-O9-C10 -180°	2.28
4	C1-O2-C3-O4 1°; O2-C3-C5-N6 173°; C3-C5-N6-C7 -83°; C5-N6-C7-O8 -18°; N6-C7-O9-C10 -177°	3.92
5	C1-O2-C3-O4 -1°; O2-C3-C5-N6 -174°; C3-C5-N6-C7 75°; C5-N6-C7-O8 17°; N6-C7-O9-C10 -179°	4.32